Bond dissociation enthalpies, calculated (isolated molecules, 298.15 K, some bonds left out, machine-learned potential, ±0.4 kcal/mol)

C#CC(O)S

bond,radicals formed,bond dissociation enthalpy (kcal/mol)
C-S,C#C[CH]O + [SH],58.8
C-O,C#C[CH]S + [OH],77.8
C-H,C#C[C](O)S + [H],83.0
S-H,C#CC(O)[S] + [H],88.3
O-H,C#CC([O])S + [H],105.1
C-C,[C]#C + O[CH]S,114.7
C-H,[C]#CC(O)S + [H],133.7

C#CCCC(C)SC

bond,radicals formed,bond dissociation enthalpy (kcal/mol)
C-S,C#CCC[CH]C + C[S],72.2
C-S,C#CCCC(C)[S] + [CH3],73.4
C-C,C#C[CH2] + [CH2]C(C)SC,77.9
C-C,C#CCC[CH]SC + [CH3],82.7
C-C,C#CC[CH2] + C[CH]SC,83.4
C-H,C#C[CH]CC(C)SC + [H],89.3
C-H,C#CCC[C](C)SC + [H],92.3
C-H,C#CCCC(C)S[CH2] + [H],93.4
C-H,C#CC[CH]C(C)SC + [H],99.1
C-H,C#CCCC([CH2])SC + [H],100.8
C-C,[C]#C + [CH2]CC(C)SC,125.7
C-H,[C]#CCCC(C)SC + [H],133.1

O=C(O)C=CC(F)F

bond,radicals formed,bond dissociation enthalpy (kcal/mol)
C-H,O=C(O)C=C[C](F)F + [H],85.5
C-F,O=C(O)C=C[CH]F + [F],100.5
C-C,O=[C]O + [CH]=CC(F)F,103.5
C-C,[CH]=CC(=O)O + F[CH]F,104.4
C-O,O=[C]C=CC(F)F + [OH],109.5
O-H,[O]C(=O)C=CC(F)F + [H],110.7
C-H,O=C(O)C=[C]C(F)F + [H],112.9
C-H,O=C(O)[C]=CC(F)F + [H],113.2

C#CCC(C)C(=O)O

bond,radicals formed,bond dissociation enthalpy (kcal/mol)
C-C,C#C[CH2] + C[CH]C(=O)O,71.1
C-C,C#CC[CH]C(=O)O + [CH3],84.5
C-H,C#C[CH]C(C)C(=O)O + [H],90.0
C-H,C#CC[C](C)C(=O)O + [H],91.6
C-C,C#CC[CH]C + O=[C]O,91.9
C-H,C#CCC([CH2])C(=O)O + [H],102.4
C-O,C#CCC(C)[C]=O + [OH],109.2
O-H,C#CCC(C)C([O])=O + [H],109.8
C-C,[C]#C + [CH2]C(C)C(=O)O,125.6
C-H,[C]#CCC(C)C(=O)O + [H],133.3

OC1CCC1O

bond,radicals formed,bond dissociation enthalpy (kcal/mol)
C-H,O[C]1CCC1O + [H],96.0
C-O,[OH] + OC1[CH]CC1,98.0
C-H,OC1[CH]CC1O + [H],101.1

N#CC1CCCC(O)N1

bond,radicals formed,bond dissociation enthalpy (kcal/mol)
C-H,N#C[C]1CCCC(O)N1 + [H],82.6
C-O,N#CC1CCC[CH]N1 + [OH],93.4
C-H,N#CC1CCC[C](O)N1 + [H],93.7
N-H,N#CC1CCCC(O)[N]1 + [H],97.0
C-H,N#CC1C[CH]CC(O)N1 + [H],98.8
C-H,N#CC1CC[CH]C(O)N1 + [H],100.0
C-H,N#CC1[CH]CCC(O)N1 + [H],101.7
O-H,N#CC1CCCC([O])N1 + [H],106.1
C-C,[C]#N + OC1CCC[CH]N1,111.4

NC(=O)CSCO

bond,radicals formed,bond dissociation enthalpy (kcal/mol)
C-S,[CH2]C(N)=O + OC[S],73.0
C-S,NC(=O)C[S] + [CH2]O,73.9
C-C,N[C]=O + [CH2]SCO,82.6
C-H,NC(=O)[CH]SCO + [H],85.7
C-H,NC(=O)CS[CH]O + [H],89.9
C-O,[CH2]SCC(N)=O + [OH],90.0
C-N,[NH2] + O=[C]CSCO,100.8
O-H,NC(=O)CSC[O] + [H],105.3
N-H,[NH]C(=O)CSCO + [H],114.8

[O-][O+]=CCF

bond,radicals formed,bond dissociation enthalpy (kcal/mol)
C-H,[O-][O+]=C[CH]F + [H],68.3
C-F,[CH2]C=[O+][O-] + [F],75.2